**Calculated conformers of CCCN1CN(C)[C@]2(NC(=O)[C@H]3C[C@@H]3F)S[C@@](Cl)(Br)[C@H]12 (isolated molecules, atoms numbered as in the SMILES, hydrogens last, ±0.1 kcal/mol)**

conformer,shape,energy above the lowest (kcal/mol)
1,C1-C2-C3-N4 65°; C2-C3-N4-C5 -77°; N6-C8-N9-C10 77°; C8-N9-C10-O11 -8°; N9-C10-C12-C13 155°,0.00
2,C1-C2-C3-N4 -67°; C2-C3-N4-C5 160°; N6-C8-N9-C10 67°; C8-N9-C10-O11 161°; N9-C10-C12-C13 143°,0.59
3,C1-C2-C3-N4 61°; C2-C3-N4-C5 145°; N6-C8-N9-C10 -89°; C8-N9-C10-O11 2°; N9-C10-C12-C13 149°,1.01
4,C1-C2-C3-N4 -180°; C2-C3-N4-C5 80°; N6-C8-N9-C10 166°; C8-N9-C10-O11 0°; N9-C10-C12-C13 154°,1.07